Reaction enthalpies from bond strengths, calculated (isolated molecules, 298.15 K, bond dissociation enthalpies in kcal/mol, machine-learned potential, ±0.5 kcal/mol):

C#CCC(C)CSC + hydrogen fluoride (F) → CSCF + C#CCCC; broken C-C in C#CCC(C)CSC 82.0, F-H in hydrogen fluoride (F) 136.3; formed C-F in CSCF 104.7, C-H in C#CCCC 99.7; ΔH 218.3 - 204.4 = 13.9 kcal/mol